# Enthalpies of isomers (calculated, isolated molecules, 298.15 K, machine-learned potential, ±0.9 kJ/mol)

## C8H11N

isomer,enthalpy above the lowest of these (kJ/mol)
N#CC[C@H]1C[C@@H]1C1CC1,0.0
N#CC[C@H]1C[C@H]1C1CC1,4.1

## C6H13N3O2S

isomer,enthalpy above the lowest of these (kJ/mol)
NS(=O)(=O)[C@H]1C[C@@H]2CN[C@H]2CN1,37.2
NS(=O)(=O)[C@H]1C[C@H]2CN[C@@H]2CN1,33.3
NS(=O)(=O)[C@H]1C[C@H]2CN[C@H]2CN1,0.0
NS(=O)(=O)[C@H]1C[C@@H]2CN[C@@H]2CN1,0.1